Reaction enthalpies from bond strengths (computed, gas phase, 298.15 K, bond dissociation enthalpies in kcal/mol, machine-learned potential, ±0.5 kcal/mol):

O=C=CCC1CC1 + BrBr → O=C=CBr + BrCC1CC1; broken C-C in O=C=CCC1CC1 89.3, Br-Br in BrBr 46.0; formed C-Br in O=C=CBr 66.0, C-Br in BrCC1CC1 68.8; ΔH 135.3 - 134.8 = 0.5 kcal/mol

O=C=CCCF + F → FCCF + C=C=O; broken C-C in O=C=CCCF 92.8, F-H in F 136.3; formed C-F in FCCF 112.1, C-H in C=C=O 106.0; ΔH 229.1 - 218.1 = 11.0 kcal/mol